Reaction energies (calculated, gas phase, 298.15 K, ±0.8 kcal/mol):

| reaction | reaction enthalpy (kcal/mol) |
| --- | --- |
| CCSC + O=COC(=O)Cc1ccncc1 -> CSCC(=O)OC(=O)Cc1ccncc1 + C (methane) | -9.2 |
| CSCC(=O)OC(=O)Cc1ccnc(Cl)c1 + Cl (hydrogen chloride) -> CSCC(=O)OC(=O)Cc1ccncc1 + ClCl (chlorine) | 29.3 |
| CS(=O)CC(=O)OC(=O)Cc1ccncc1 + O (water) -> CSCC(=O)OC(=O)Cc1ccncc1 + OO (hydrogen peroxide) | 51.8 |
| CSC(Cl)C(=O)OC(=O)Cc1ccncc1 + Cl (hydrogen chloride) -> CSCC(=O)OC(=O)Cc1ccncc1 + ClCl (chlorine) | 23.8 |
| O=C(CSCCl)OC(=O)Cc1ccncc1 + Cl (hydrogen chloride) -> CSCC(=O)OC(=O)Cc1ccncc1 + ClCl (chlorine) | 26.7 |
| CSCC(=O)O + O=C(O)Cc1ccncc1 -> CSCC(=O)OC(=O)Cc1ccncc1 + O (water) | 7.3 |
| CSCC(=O)OC(=O)Cc1ccncc1[N+](=O)[O-] + O (water) -> CSCC(=O)OC(=O)Cc1ccncc1 + O[N+](=O)[O-] (nitric acid) | 25.0 |
| CSCC(=O)OC(=O)Cc1ccncc1Cl + Cl (hydrogen chloride) -> CSCC(=O)OC(=O)Cc1ccncc1 + ClCl (chlorine) | 27.6 |
| Nc1ccc(C(=C=O)CS(=O)(=O)CCl)cc1 + Cl (hydrogen chloride) -> CS(=O)(=O)CC(=C=O)c1ccc(N)cc1 + ClCl (chlorine) | 23.5 |
| CS(=O)(=O)CC(=C=O)c1ccc(N)c([N+](=O)[O-])c1 + O (water) -> CS(=O)(=O)CC(=C=O)c1ccc(N)cc1 + O[N+](=O)[O-] (nitric acid) | 31.5 |
| CCS(C)(=O)=O + Nc1ccc(C=C=O)cc1 -> CS(=O)(=O)CC(=C=O)c1ccc(N)cc1 + C (methane) | -2.5 |
| CS(=O)(=O)CC(=C=O)c1ccc(N)cc1[N+](=O)[O-] + O (water) -> CS(=O)(=O)CC(=C=O)c1ccc(N)cc1 + O[N+](=O)[O-] (nitric acid) | 26.8 |
| CS(=O)(=O)CC(=C=O)c1ccc(N)cc1Cl + Cl (hydrogen chloride) -> CS(=O)(=O)CC(=C=O)c1ccc(N)cc1 + ClCl (chlorine) | 29.0 |
| CS(=O)(=O)CC(=C=O)c1ccc(N)c(Cl)c1 + Cl (hydrogen chloride) -> CS(=O)(=O)CC(=C=O)c1ccc(N)cc1 + ClCl (chlorine) | 30.1 |
| CS(=O)(=O)CC=C=O + Cc1ccc(N)cc1 -> CS(=O)(=O)CC(=C=O)c1ccc(N)cc1 + C (methane) | -5.6 |
| CS(=O)(=O)C(Cl)C(=C=O)c1ccc(N)cc1 + Cl (hydrogen chloride) -> CS(=O)(=O)CC(=C=O)c1ccc(N)cc1 + ClCl (chlorine) | 24.9 |
| C#CC(Cl)NC(=O)C(C)C=C + Cl (hydrogen chloride) -> C#CCNC(=O)C(C)C=C + ClCl (chlorine) | 27.2 |
| C#CCNC(=O)C(C)C + C=C (ethylene) -> C#CCNC(=O)C(C)C=C + C (methane) | -5.0 |
| C#CCN (aminomethylacetylene) + C=CC(C)C(=O)O -> C#CCNC(=O)C(C)C=C + O (water) | -5.9 |
| C#CCNC(=O)C(C)CCCl -> C#CCNC(=O)C(C)C=C + Cl (hydrogen chloride) | 16.2 |
| C#CCNC(=O)C(C)CCO -> C#CCNC(=O)C(C)C=C + O (water) | 10.2 |
| C#CCNC(=O)C(C)CCBr -> C#CCNC(=O)C(C)C=C + Br (hydrogen bromide) | 18.7 |
| C#CCNC(=O)C(C)CC -> C#CCNC(=O)C(C)C=C + [H][H] (hydrogen) | 30.6 |
| C#CCNC(=O)C(C)C(Br)CBr -> C#CCNC(=O)C(C)C=C + BrBr (bromine) | 29.1 |
| CSc1ccc2nc(C(F)(F)F)[nH]c2c1Cl + Cl (hydrogen chloride) -> CSc1ccc2nc(C(F)(F)F)[nH]c2c1 + ClCl (chlorine) | 28.6 |
| CSc1cc2[nH]c(C(F)(F)F)nc2cc1Cl + Cl (hydrogen chloride) -> CSc1ccc2nc(C(F)(F)F)[nH]c2c1 + ClCl (chlorine) | 27.5 |
| CSc1ccc2nc(C)[nH]c2c1 + FC(F)F (fluoroform) -> CSc1ccc2nc(C(F)(F)F)[nH]c2c1 + C (methane) | 1.7 |
| FC(F)(F)c1nc2ccc(SCCl)cc2[nH]1 + Cl (hydrogen chloride) -> CSc1ccc2nc(C(F)(F)F)[nH]c2c1 + ClCl (chlorine) | 27.5 |
| CSc1cc2[nH]c(C(F)(F)F)nc2cc1[N+](=O)[O-] + O (water) -> CSc1ccc2nc(C(F)(F)F)[nH]c2c1 + O[N+](=O)[O-] (nitric acid) | 24.8 |
| CS(=O)c1ccc2nc(C(F)(F)F)[nH]c2c1 + O (water) -> CSc1ccc2nc(C(F)(F)F)[nH]c2c1 + OO (hydrogen peroxide) | 52.2 |
| CSc1ccc2nc(C(F)(F)F)[nH]c2c1[N+](=O)[O-] + O (water) -> CSc1ccc2nc(C(F)(F)F)[nH]c2c1 + O[N+](=O)[O-] (nitric acid) | 26.2 |
| COC(=O)COc1cccc(C=NO)c1 + O (water) -> COC(=O)COc1cccc(C=O)c1 + NO (hydroxylamine) | 11.4 |
| COC(=O)COc1cc(C=O)ccc1Cl + Cl (hydrogen chloride) -> COC(=O)COc1cccc(C=O)c1 + ClCl (chlorine) | 27.3 |
| CO (methanol) + O=Cc1cccc(OCC(=O)O)c1 -> COC(=O)COc1cccc(C=O)c1 + O (water) | -5.4 |
| COC(=O)COc1cc(C=O)cc([N+](=O)[O-])c1 + O (water) -> COC(=O)COc1cccc(C=O)c1 + O[N+](=O)[O-] (nitric acid) | 28.9 |
| O=Cc1cccc(OCC(=O)OCCl)c1 + Cl (hydrogen chloride) -> COC(=O)COc1cccc(C=O)c1 + ClCl (chlorine) | 27.8 |
| COC(=O)COc1cccc(C(O)O)c1 -> COC(=O)COc1cccc(C=O)c1 + O (water) | 2.7 |
| COC(=O)C(Cl)Oc1cccc(C=O)c1 + Cl (hydrogen chloride) -> COC(=O)COc1cccc(C=O)c1 + ClCl (chlorine) | 26.7 |
| COC(=O)COc1cccc(CO)c1 -> COC(=O)COc1cccc(C=O)c1 + [H][H] (hydrogen) | 13.6 |
| CN (methylamine) + Cc1cc2cccc(C(C)C)c2[nH]1 -> CC(C)c1cccc2cc(CN)[nH]c12 + C (methane) | -5.6 |
| CC(C)c1c([N+](=O)[O-])ccc2cc(CN)[nH]c12 + O (water) -> CC(C)c1cccc2cc(CN)[nH]c12 + O[N+](=O)[O-] (nitric acid) | 28.9 |
| CC (ethane) + CCc1cccc2cc(CN)[nH]c12 -> CC(C)c1cccc2cc(CN)[nH]c12 + C (methane) | -3.1 |
| CC(CCl)c1cccc2cc(CN)[nH]c12 + Cl (hydrogen chloride) -> CC(C)c1cccc2cc(CN)[nH]c12 + ClCl (chlorine) | 29.8 |
| CC(C)c1ccc(Cl)c2cc(CN)[nH]c12 + Cl (hydrogen chloride) -> CC(C)c1cccc2cc(CN)[nH]c12 + ClCl (chlorine) | 30.7 |
| CC(C)c1cc([N+](=O)[O-])cc2cc(CN)[nH]c12 + O (water) -> CC(C)c1cccc2cc(CN)[nH]c12 + O[N+](=O)[O-] (nitric acid) | 33.5 |
| CC(C)c1cccc2c(Cl)c(CN)[nH]c12 + Cl (hydrogen chloride) -> CC(C)c1cccc2cc(CN)[nH]c12 + ClCl (chlorine) | 28.5 |
| CC(C)c1cccc2cc(C(N)Cl)[nH]c12 + Cl (hydrogen chloride) -> CC(C)c1cccc2cc(CN)[nH]c12 + ClCl (chlorine) | 33.8 |
| CN(C)CNS(=O)(=O)c1ccc(Cl)cc1 + Cl (hydrogen chloride) -> CN(C)CNS(=O)(=O)c1ccccc1 + ClCl (chlorine) | 28.8 |
| CN(CCl)CNS(=O)(=O)c1ccccc1 + Cl (hydrogen chloride) -> CN(C)CNS(=O)(=O)c1ccccc1 + ClCl (chlorine) | 33.2 |
| CN(C)C(Cl)NS(=O)(=O)c1ccccc1 + Cl (hydrogen chloride) -> CN(C)CNS(=O)(=O)c1ccccc1 + ClCl (chlorine) | 33.7 |
| CN(C)CNS(=O)(=O)c1ccccc1Cl + Cl (hydrogen chloride) -> CN(C)CNS(=O)(=O)c1ccccc1 + ClCl (chlorine) | 26.2 |
| CN(C)CNS(=O)(=O)c1cccc([N+](=O)[O-])c1 + O (water) -> CN(C)CNS(=O)(=O)c1ccccc1 + O[N+](=O)[O-] (nitric acid) | 29.5 |
| CN(C)CNS(=O)(=O)c1ccc([N+](=O)[O-])cc1 + O (water) -> CN(C)CNS(=O)(=O)c1ccccc1 + O[N+](=O)[O-] (nitric acid) | 28.0 |